Conformers (computed, gas phase, atoms numbered as in the SMILES, hydrogens last, ±0.1 kcal/mol)

c1cc(/N=N/[C@@]23CCC[C@@H]2[C@@H]2NCC[C@@H]2CC3)ccn1

conformer: shape | energy above the lowest (kcal/mol)
1: C2-C3-N4-N5 165°; N4-N5-C6-C7 -104° | 0.00
2: C2-C3-N4-N5 19°; N4-N5-C6-C7 0°; N5 on C6 equatorial; C7 on C6 axial; C9 on C10 equatorial; N12 on C11 axial; C14 on C15 equatorial | 0.05
3: C2-C3-N4-N5 -161°; N4-N5-C6-C7 121°; N5 on C6 equatorial; C7 on C6 axial; C9 on C10 equatorial; N12 on C11 axial; C14 on C15 equatorial | 0.83
4: C2-C3-N4-N5 -20°; N4-N5-C6-C7 115°; N5 on C6 equatorial; C7 on C6 axial; C9 on C10 equatorial; N12 on C11 axial; C14 on C15 equatorial | 0.87
5: C2-C3-N4-N5 162°; N4-N5-C6-C7 -158°; N5 on C6 equatorial; C7 on C6 axial; C9 on C10 equatorial; N12 on C11 axial; C14 on C15 equatorial | 1.13

c1cc(/N=N/[C@@]23CCO[C@@H]2O[C@@H]2CCC[C@H]2C3)ccn1

1: C2-C3-N4-N5 -176°; N4-N5-C6-C7 3°; N5 on C6 equatorial; C7 on C6 axial; O9 on C10 equatorial; C13 on C12 equatorial; C15 on C16 equatorial | 0.00
2: C2-C3-N4-N5 -158°; N4-N5-C6-C7 11°; N5 on C6 equatorial; C7 on C6 axial; O9 on C10 equatorial; C13 on C12 equatorial; C15 on C16 equatorial | 0.02
3: C2-C3-N4-N5 -156°; N4-N5-C6-C7 15°; N5 on C6 equatorial; C7 on C6 axial; O9 on C10 equatorial; C13 on C12 equatorial; C15 on C16 equatorial | 0.07
4: C2-C3-N4-N5 166°; N4-N5-C6-C7 -172°; N5 on C6 equatorial; C7 on C6 axial; O9 on C10 equatorial; C13 on C12 equatorial; C15 on C16 equatorial | 1.19

c1cc(/N=N/[C@@]23CCO[C@H]2O[C@@H]2CCC[C@@H]2C3)ccn1

1: C2-C3-N4-N5 -153°; N4-N5-C6-C7 -9°; N5 on C6 axial; C7 on C6 equatorial; O9 on C10 equatorial; C13 on C12 axial; C15 on C16 equatorial | 0.00
2: C2-C3-N4-N5 -28°; N4-N5-C6-C7 122°; N5 on C6 axial; C7 on C6 equatorial; O9 on C10 equatorial; C13 on C12 axial; C15 on C16 equatorial | 0.72
3: C2-C3-N4-N5 27°; N4-N5-C6-C7 -9° | 1.97
4: C2-C3-N4-N5 -25°; N4-N5-C6-C7 118° | 2.78